Tautomeric equilibria, calculated (gas phase, 298.15 K, ±2 kJ/mol):

tautomer A: tautomer B; ΔH (A to B) (kJ/mol); ΔG (A to B) (kJ/mol); B at equilibrium (%)
CC(C)(C)C(S)=COC(F)(F)F: CC(C)(C)C(=S)COC(F)(F)F; 12; 14; <1